Calculated positions (Å), relaxed molecules. Atoms in the order of the SMILES, hydrogens last

C#CNC(=O)NCc1ccccc1

atom	x (Å)	y (Å)	z (Å)
C1	1.894	1.223	-3.701
C2	1.190	0.274	-3.466
N3	0.390	-0.758	-3.158
C4	-0.561	-0.760	-2.134
O5	-1.242	-1.748	-1.939
N6	-0.648	0.401	-1.443
C7	-1.470	0.485	-0.248
C8	-0.707	0.169	1.013
C9	-0.369	1.176	1.911
C10	0.363	0.886	3.059
C11	0.764	-0.418	3.314
C12	0.427	-1.433	2.421
C13	-0.306	-1.143	1.277
H14	2.515	2.052	-3.932
H15	0.437	-1.612	-3.685
H16	0.075	1.087	-1.584
H17	-2.289	-0.219	-0.386
H18	-1.887	1.489	-0.191
H19	-0.683	2.194	1.714
H20	0.619	1.677	3.750
H21	1.332	-0.647	4.204
H22	0.731	-2.450	2.619
H23	-0.572	-1.927	0.581

C=CC[C@H]1N[C@H]1c1ccccc1

atom	x (Å)	y (Å)	z (Å)
C1	2.864	-2.106	0.893
C2	1.827	-1.347	0.544
C3	0.754	-1.765	-0.415
C4	0.727	-0.866	-1.623
N5	-0.556	-0.730	-2.323
C6	-0.001	0.434	-1.619
C7	-0.730	0.934	-0.424
C8	-1.947	0.388	-0.023
C9	-2.587	0.862	1.118
C10	-2.021	1.887	1.867
C11	-0.810	2.445	1.466
C12	-0.171	1.971	0.327
H13	2.986	-3.105	0.493
H14	3.612	-1.754	1.587
H15	1.731	-0.350	0.960
H16	-0.221	-1.715	0.071
H17	0.912	-2.797	-0.731
H18	1.622	-0.896	-2.234
H19	-0.407	-0.632	-3.320
H20	0.440	1.213	-2.229
H21	-2.380	-0.407	-0.614
H22	-3.531	0.431	1.421
H23	-2.519	2.254	2.753
H24	-0.364	3.245	2.039
H25	0.770	2.405	0.015

CC(C)(C)[C@H](F)C[C@H]1CO1

atom	x (Å)	y (Å)	z (Å)
C1	1.309	1.713	-0.529
C2	0.990	0.230	-0.707
C3	2.020	-0.624	0.032
C4	1.034	-0.129	-2.193
C5	-0.409	-0.096	-0.182
F6	-1.349	0.593	-0.968
C7	-0.681	0.271	1.261
C8	-1.890	-0.403	1.854
C9	-2.984	-0.965	1.066
O10	-1.992	-1.816	1.660
H11	0.548	2.332	-1.001
H12	1.372	1.985	0.525
H13	2.269	1.944	-0.989
H14	1.763	-1.683	-0.017
H15	2.113	-0.343	1.081
H16	2.999	-0.495	-0.430
H17	2.024	0.083	-2.597
H18	0.300	0.441	-2.758
H19	0.830	-1.191	-2.339
H20	-0.602	-1.161	-0.336
H21	0.179	0.003	1.875
H22	-0.806	1.352	1.331
H23	-2.124	-0.096	2.869
H24	-3.968	-1.045	1.508
H25	-2.947	-0.901	-0.013

C#CCCC[C@H](Cl)NC(C)=O

atom	x (Å)	y (Å)	z (Å)
C1	0.942	1.294	2.468
C2	1.304	0.434	1.703
C3	1.721	-0.582	0.738
C4	2.097	0.010	-0.628
C5	1.088	0.972	-1.251
C6	-0.260	0.353	-1.567
Cl7	-1.167	1.497	-2.662
N8	-1.017	0.082	-0.401
C9	-1.909	-0.956	-0.336
C10	-2.719	-1.006	0.934
O11	-2.025	-1.766	-1.234
H12	0.646	2.043	3.161
H13	0.919	-1.309	0.629
H14	2.581	-1.118	1.140
H15	3.038	0.551	-0.521
H16	2.285	-0.819	-1.314
H17	1.503	1.353	-2.183
H18	0.934	1.834	-0.599
H19	-0.185	-0.564	-2.142
H20	-0.977	0.743	0.357
H21	-3.036	-2.028	1.109
H22	-2.155	-0.636	1.789
H23	-3.604	-0.382	0.809